Enthalpies of isomers, calculated (isolated molecules, 298.15 K, from a machine-learned potential, ±0.3 kcal/mol)

**C8H7Cl2N**

| isomer | enthalpy above the lowest of these (kcal/mol) |
| --- | --- |
| ClC/N=C/c1ccc(Cl)cc1 | 0.0 |
| ClC/N=C\c1ccc(Cl)cc1 | 5.4 |

**C13H12N2O**

| isomer | enthalpy above the lowest of these (kcal/mol) |
| --- | --- |
| C=C/C=C(\CN)C(=O)c1ccc(C#N)cc1 | 0.0 |
| C=C/C=C(/CN)C(=O)c1ccc(C#N)cc1 | 1.5 |

**C14H20N8O2**

| isomer | enthalpy above the lowest of these (kcal/mol) |
| --- | --- |
| O=C(Nc1ncc[nH]1)NC1(/C=N/c2nnno2)CCCCCCC1 | 0.0 |
| O=C(Nc1ncc[nH]1)NC1(/C=N\c2nnno2)CCCCCCC1 | 2.2 |

**C13H13NO**

| isomer | enthalpy above the lowest of these (kcal/mol) |
| --- | --- |
| Nc1ccc([C@@H]2C=C[C@@H](C=O)C=C2)cc1 | 0.0 |
| Nc1ccc([C@@H]2C=C[C@H](C=O)C=C2)cc1 | 0.0 |

**C11H18O**

| isomer | enthalpy above the lowest of these (kcal/mol) |
| --- | --- |
| C1C[C@H]2CC[C@H]3CC[C@H]3[C@@H]2CO1 | 0.0 |
| C1C[C@H]2CC[C@@H]3CC[C@H]3[C@H]2CO1 | 5.4 |
| C1C[C@H]2CC[C@H]3CC[C@@H]3[C@H]2CO1 | 8.7 |
| C1C[C@H]2CC[C@H]3CC[C@@H]3[C@@H]2CO1 | 9.9 |

**C12H14F3OP**

| isomer | enthalpy above the lowest of these (kcal/mol) |
| --- | --- |
| CP(C)CO/C=C\c1ccc(C(F)(F)F)cc1 | 0.0 |
| CP(C)CO/C=C/c1ccc(C(F)(F)F)cc1 | 0.0 |